Calculated forces (eV/Å, ±0.009) and positions (Å), distorted molecules. Atoms in the order of the SMILES, hydrogens last

## C=NOC(=O)CP(C)C

Energy above the relaxed shape: 7.751 eV

atom Fx Fy Fz x y z
C1 0.791 -1.993 0.484 -3.005 -1.727 0.688
N2 -3.967 -5.681 -1.136 -1.685 -1.702 0.616
O3 -7.820 6.378 1.000 -1.173 -0.612 1.009
C4 -4.989 15.055 -0.110 0.051 -0.438 1.083
O5 14.652 -16.329 -0.139 0.717 -1.252 1.061
C6 0.376 -2.999 3.254 0.550 1.049 1.107
P7 -3.118 1.761 -1.390 1.134 1.589 -0.464
C8 0.110 22.086 -3.425 -0.240 0.673 -1.533
C9 9.107 0.772 -3.455 2.306 0.429 -0.773
H10 2.000 2.216 -0.574 -3.619 -2.743 0.642
H11 0.117 0.475 0.129 -3.591 -0.889 1.025
H12 0.089 0.898 0.404 -0.275 1.609 1.502
H13 -1.696 1.340 -1.038 1.454 0.842 1.833
H14 -0.543 -14.872 2.234 -0.250 -0.170 -1.351
H15 -1.810 -2.933 2.479 0.192 1.299 -2.581
H16 2.809 -3.023 -1.427 -1.273 1.462 -1.143
H17 -1.939 -0.217 2.705 2.797 0.549 -1.937
H18 -3.268 -0.037 -0.427 3.476 0.599 -0.315
H19 -0.901 -2.901 0.433 2.183 -0.570 -0.646

## COc1ccc(/C=C/N=[N+]=[N-])cc1

Energy above the relaxed shape: 0.355 eV

atom Fx Fy Fz x y z
C1 0.628 0.345 -0.759 2.916 1.617 -2.619
O2 -1.470 -1.052 1.491 1.556 1.361 -2.667
C3 -0.499 1.171 -2.925 0.998 0.793 -1.501
C4 0.913 -0.103 1.289 -0.378 0.509 -1.616
C5 0.403 -0.210 1.007 -1.021 0.003 -0.500
C6 0.702 0.758 -2.221 -0.319 -0.251 0.741
C7 0.620 -0.036 1.113 -0.966 -0.806 1.905
C8 -0.001 0.102 -1.363 -2.217 -1.279 1.990
N9 -0.325 -0.159 0.826 -2.683 -1.823 3.177
N10 1.171 0.257 -0.299 -3.853 -2.223 3.155
N11 -1.158 -0.367 0.205 -4.887 -2.659 3.206
C12 -3.013 -1.131 2.022 1.081 0.064 0.730
C13 2.800 0.060 0.176 1.692 0.600 -0.352
H14 0.100 0.229 0.368 3.168 2.369 -1.887
H15 0.081 -0.274 0.154 3.513 0.726 -2.461
H16 0.254 0.086 -0.050 3.140 2.006 -3.605
H17 -0.254 0.029 -0.392 -0.878 0.731 -2.531
H18 0.058 -0.026 0.007 -2.087 -0.183 -0.555
H19 -0.491 0.005 -0.601 -0.347 -0.849 2.824
H20 0.335 0.124 0.518 -2.886 -1.334 1.114
H21 0.295 0.051 -0.100 1.600 -0.120 1.661
H22 -1.153 0.137 -0.469 2.792 0.756 -0.245

## C#CCC[C@H](S)CN

Energy above the relaxed shape: 0.314 eV

atom Fx Fy Fz x y z
C1 0.173 -2.231 0.486 1.562 -3.077 -0.554
C2 0.020 1.948 -0.480 1.614 -1.921 -0.805
C3 0.138 0.669 0.712 1.607 -0.508 -1.120
C4 -1.418 -2.633 -1.139 0.810 0.323 -0.090
C5 1.289 1.764 0.682 -0.712 -0.095 -0.076
S6 0.069 0.975 0.357 -1.577 0.304 -1.618
C7 -1.384 0.844 -1.664 -1.384 0.530 1.158
N8 0.207 0.295 0.910 -1.333 2.011 1.093
H9 -0.147 -0.111 0.052 1.648 -4.113 -0.353
H10 0.153 -0.106 -0.028 2.624 -0.122 -1.143
H11 -0.344 0.099 -0.698 1.198 -0.358 -2.096
H12 0.152 1.880 -0.315 0.894 1.330 -0.330
H13 0.277 0.033 1.089 1.236 0.106 0.858
H14 -0.075 -1.262 -0.084 -0.764 -1.143 0.051
H15 0.008 -0.997 -0.197 -1.628 1.659 -1.340
H16 0.562 -0.600 1.014 -0.945 0.155 2.042
H17 0.553 0.238 0.246 -2.450 0.225 1.114
H18 -1.218 -0.372 -0.359 -0.420 2.353 1.466
H19 0.985 -0.431 -0.583 -2.087 2.418 1.682

## CS/C=C\CBr

Energy above the relaxed shape: 0.809 eV

atom Fx Fy Fz x y z
C1 -1.012 -0.096 0.035 2.103 1.199 0.866
S2 8.666 -2.207 -1.316 1.101 -0.274 0.378
C3 -6.322 2.522 1.411 -0.367 0.124 0.614
C4 -0.806 -0.067 -0.135 -1.411 -0.387 -0.050
C5 0.011 0.050 0.079 -1.297 -1.358 -1.162
Br6 -0.018 0.011 -0.040 -2.145 -0.633 -2.774
H7 0.057 0.141 0.036 1.818 1.448 1.885
H8 -0.165 -0.439 -0.141 3.173 1.017 0.832
H9 0.046 0.050 0.045 1.853 2.016 0.194
H10 -0.461 0.142 0.038 -0.532 0.830 1.418
H11 -0.002 -0.089 0.033 -2.407 -0.080 0.236
H12 0.015 0.002 -0.020 -1.825 -2.287 -0.969
H13 -0.011 -0.021 -0.026 -0.267 -1.562 -1.435

## CC(C)[C@H]1N[C@H]1[C@H]1CO1

Energy above the relaxed shape: 0.309 eV

atom Fx Fy Fz x y z
C1 0.016 -0.904 2.357 1.797 1.766 -0.126
C2 -0.416 1.331 1.337 0.588 0.938 0.326
C3 2.181 0.220 -0.582 -0.280 1.765 1.352
C4 -0.935 1.899 -1.408 -0.238 0.564 -0.838
N5 -0.049 -0.240 -0.368 0.148 -0.507 -1.740
C6 -0.263 -1.041 -0.253 -1.061 -0.634 -0.910
C7 -0.496 0.704 0.613 -1.071 -1.651 0.184
C8 0.023 -0.204 0.639 -0.759 -3.040 -0.080
O9 -0.219 0.048 -0.046 0.190 -2.189 0.593
H10 -0.331 -0.030 -0.279 2.444 1.994 0.740
H11 0.961 -0.787 -1.242 2.377 1.189 -0.775
H12 -0.609 1.217 -0.703 1.546 2.677 -0.580
H13 0.279 -0.139 -0.003 0.907 0.038 0.841
H14 -1.227 -1.002 0.544 -1.112 1.218 1.673
H15 0.250 0.226 0.220 -0.671 2.649 0.849
H16 -0.652 0.048 -0.937 0.346 2.013 2.252
H17 0.361 -0.795 0.813 -0.618 1.443 -1.433
H18 0.439 -0.396 0.185 0.871 -1.030 -1.276
H19 0.039 0.372 0.134 -1.975 -0.682 -1.496
H20 0.535 -0.306 -0.402 -1.771 -1.406 1.007
H21 0.011 -0.045 -0.154 -1.183 -3.800 0.565
H22 0.103 -0.173 -0.463 -0.467 -3.329 -1.066

## O=[N+]([O-])c1cccc2ccccc12

Energy above the relaxed shape: 0.584 eV

atom Fx Fy Fz x y z
O1 -1.569 0.776 -1.475 1.369 2.482 -1.559
N2 0.836 -0.259 0.551 1.930 1.859 -0.708
O3 0.127 -0.645 0.712 3.129 1.993 -0.501
C4 1.982 0.987 1.429 1.126 0.962 0.150
C5 -0.619 -0.215 -1.147 1.517 0.960 1.477
C6 3.453 1.515 3.728 0.774 0.139 2.336
C7 -2.914 -1.627 -3.519 -0.209 -0.626 1.959
C8 1.014 1.107 2.596 -0.620 -0.652 0.547
C9 0.384 -0.694 0.543 -1.704 -1.411 0.114
C10 -1.839 -0.927 -1.077 -2.004 -1.464 -1.194
C11 0.363 -0.526 0.291 -1.347 -0.662 -2.133
C12 0.773 1.121 2.207 -0.308 0.102 -1.750
C13 -1.476 -1.070 -3.213 0.083 0.193 -0.325
H14 0.093 0.047 0.068 2.349 1.556 1.802
H15 -0.489 0.294 -1.440 1.109 0.074 3.420
H16 -0.383 -0.521 0.713 -0.742 -1.254 2.619
H17 -0.246 -0.100 0.169 -2.192 -2.049 0.826
H18 0.480 0.496 0.144 -2.814 -2.137 -1.524
H19 -0.423 -0.067 -0.799 -1.576 -0.712 -3.163
H20 0.450 0.309 -0.480 0.164 0.749 -2.443

## Cc1cccc(CBr)c1

Energy above the relaxed shape: 9.245 eV

atom Fx Fy Fz x y z
C1 0.991 0.213 -7.354 0.605 -2.009 -1.524
C2 -2.810 4.005 3.998 0.362 -1.124 -0.486
C3 17.537 -26.621 -24.592 -0.459 -1.467 0.734
C4 -16.557 11.049 23.956 -1.043 -0.819 1.359
C5 -1.998 14.353 4.763 -0.581 0.360 1.429
C6 3.555 2.584 -2.629 -0.051 1.057 0.430
C7 -2.809 -2.247 0.341 0.314 2.633 0.263
Br8 1.100 -0.318 0.621 -1.358 3.420 -0.686
C9 -0.412 -1.586 -0.500 0.475 0.272 -0.603
H10 0.713 -2.000 1.273 0.651 -3.036 -1.414
H11 2.007 1.011 2.331 -0.280 -2.093 -2.436
H12 -2.253 -1.309 1.114 1.585 -1.607 -2.115
H13 0.226 3.387 1.002 -0.586 -2.761 0.609
H14 -1.196 0.643 -2.415 -1.237 -1.229 2.468
H15 1.232 -2.833 -1.785 -1.033 1.229 2.274
H16 0.125 0.524 0.226 0.315 3.078 1.239
H17 -0.071 -0.594 0.262 1.122 2.943 -0.397
H18 0.618 -0.261 -0.610 0.784 0.808 -1.476

## C=C[C@H](S/C=C/c1ccco1)N(C)C

Energy above the relaxed shape: 11.101 eV

atom Fx Fy Fz x y z
C1 -1.661 -4.959 14.611 0.843 0.309 4.353
C2 4.002 2.734 -12.231 1.259 0.523 3.260
C3 -0.439 -2.364 -0.265 0.617 0.098 1.921
S4 -0.132 3.895 7.619 0.697 1.395 0.557
C5 -1.910 1.464 -9.484 0.765 0.525 -0.708
C6 1.294 -5.516 4.602 0.378 1.207 -1.996
C7 1.280 6.158 -1.418 0.249 0.142 -3.075
C8 -5.341 8.303 -4.590 0.189 0.533 -4.375
C9 1.473 -2.801 10.945 0.510 -0.308 -5.453
C10 3.194 -2.731 -7.942 0.795 -1.340 -4.432
O11 0.206 -3.061 5.333 0.994 -0.943 -3.254
N12 -0.203 4.663 2.553 -0.732 -0.484 2.257
C13 8.647 -5.524 10.510 -1.854 0.651 2.611
C14 1.676 2.249 -6.125 -1.292 -1.209 1.280
H15 -0.843 1.362 -2.799 1.456 0.337 5.408
H16 -1.635 0.449 -0.907 0.267 -0.556 4.651
H17 0.536 0.654 -0.073 2.155 1.076 3.092
H18 -1.230 1.771 2.022 1.219 -0.777 1.311
H19 0.639 -2.466 -0.250 1.059 -0.453 -0.681
H20 0.000 -0.969 -1.354 -0.004 2.231 -1.802
H21 1.124 -2.220 1.470 -0.307 1.585 -4.719
H22 -1.450 -0.728 -5.182 0.254 -0.670 -6.314
H23 -0.611 0.541 0.984 1.269 -2.297 -4.757
H24 -1.052 -1.141 -0.674 -1.356 1.293 3.422
H25 -0.405 8.141 -11.734 -1.800 1.168 1.913
H26 -4.774 -2.514 1.444 -2.671 0.235 2.913
H27 0.164 -1.598 -1.125 -0.522 -1.873 1.007
H28 -3.949 -2.331 1.399 -2.186 -1.555 1.493
H29 1.400 -1.464 2.662 -1.692 -0.520 0.128